Conformers, computed (gas phase, atoms numbered as in the SMILES, hydrogens last, from a machine-learned potential, ±0.1 kcal/mol)

COC(=O)[C@@H]1[C@@H](Cl)C[C@@](SC)([P@@](C)CCN)C[C@@H]1C#N

conformer  shape                                                                                                                                                                                               relative energy (kcal/mol)
1          C1-O2-C3-O4 -1°; O2-C3-C5-C6 30°; C8-C9-S10-C11 -169°; C8-C9-P12-C13 -51°; C9-P12-C14-C15 152°; C3 on C5 equatorial; Cl7 on C6 equatorial; S10 on C9 axial; P12 on C9 equatorial; C19 on C18 axial  0.00
2          C1-O2-C3-O4 -2°; O2-C3-C5-C6 28°; C8-C9-S10-C11 47°; C8-C9-P12-C13 62°; C9-P12-C14-C15 165°; C3 on C5 equatorial; Cl7 on C6 equatorial; S10 on C9 axial; P12 on C9 equatorial; C19 on C18 axial     0.29
3          C1-O2-C3-O4 -1°; O2-C3-C5-C6 31°; C8-C9-S10-C11 -169°; C8-C9-P12-C13 -50°; C9-P12-C14-C15 151°; C3 on C5 equatorial; Cl7 on C6 equatorial; S10 on C9 axial; P12 on C9 equatorial; C19 on C18 axial  0.56
4          C1-O2-C3-O4 -2°; O2-C3-C5-C6 27°; C8-C9-S10-C11 48°; C8-C9-P12-C13 61°; C9-P12-C14-C15 169°; C3 on C5 equatorial; Cl7 on C6 equatorial; S10 on C9 axial; P12 on C9 equatorial; C19 on C18 axial     0.92
5          C1-O2-C3-O4 -2°; O2-C3-C5-C6 26°; C8-C9-S10-C11 33°; C8-C9-P12-C13 -179°; C9-P12-C14-C15 179°; C3 on C5 equatorial; Cl7 on C6 equatorial; S10 on C9 axial; P12 on C9 equatorial; C19 on C18 axial   1.87

COC(=O)[C@@H]1[C@@H](Cl)CC[C@@H]2C[C@@](O)(C#N)[C@H](Br)[C@@]21SC

conformer  shape                                                                                                                                                                                       relative energy (kcal/mol)
1          C1-O2-C3-O4 -3°; O2-C3-C5-C6 -111°; C11-C12-O13-H33 -163°; C16-C18-S19-C20 -48°; C3 on C5 equatorial; Cl7 on C6 equatorial; C11 on C10 equatorial; C16 on C18 axial; S19 on C18 equatorial  0.00
2          C1-O2-C3-O4 3°; O2-C3-C5-C6 56°; C11-C12-O13-H33 -167°; C16-C18-S19-C20 -51°; C3 on C5 equatorial; Cl7 on C6 equatorial; C11 on C10 equatorial; C16 on C18 axial; S19 on C18 equatorial     1.27
3          C1-O2-C3-O4 -4°; O2-C3-C5-C6 -108°; C11-C12-O13-H33 77°; C16-C18-S19-C20 -51°; C3 on C5 equatorial; Cl7 on C6 equatorial; C11 on C10 equatorial; C16 on C18 axial; S19 on C18 equatorial    2.65

COC(=O)[C@@H]1[C@@H](Cl)CC[C@@H]2C[C@@](O)(C#N)[C@H](Br)[C@]21SC

conformer  shape                                                                                                                                                                                      relative energy (kcal/mol)
1          C1-O2-C3-O4 3°; O2-C3-C5-C6 -144°; C11-C12-O13-H33 -165°; C16-C18-S19-C20 87°; C3 on C5 equatorial; Cl7 on C6 equatorial; C11 on C10 equatorial; C16 on C18 equatorial; S19 on C18 axial   0.00
2          C1-O2-C3-O4 3°; O2-C3-C5-C6 -136°; C11-C12-O13-H33 -167°; C16-C18-S19-C20 166°; C3 on C5 equatorial; Cl7 on C6 equatorial; C11 on C10 equatorial; C16 on C18 equatorial; S19 on C18 axial  1.06
3          C1-O2-C3-O4 2°; O2-C3-C5-C6 45°; C11-C12-O13-H33 -174°; C16-C18-S19-C20 49°; C3 on C5 equatorial; Cl7 on C6 equatorial; C11 on C10 equatorial; C16 on C18 equatorial; S19 on C18 axial     1.08

COC(=O)[C@@H]1[C@@H](N(C)C)C[C@@]1(CCO)[N+](=O)[O-]

conformer  shape                                                                                                                             relative energy (kcal/mol)
1          C1-O2-C3-O4 1°; O2-C3-C5-C6 -136°; C5-C6-N7-C8 -68°; C10-C11-C12-C13 81°; C11-C12-C13-O14 -56°; hydrogen bond O14-H···O16 2.25 Å  0.00
2          C1-O2-C3-O4 1°; O2-C3-C5-C6 -137°; C5-C6-N7-C8 170°; C10-C11-C12-C13 75°; C11-C12-C13-O14 -68°                                    1.14
3          C1-O2-C3-O4 1°; O2-C3-C5-C6 -140°; C5-C6-N7-C8 -67°; C10-C11-C12-C13 71°; C11-C12-C13-O14 -178°                                   2.19
4          C1-O2-C3-O4 1°; O2-C3-C5-C6 -130°; C5-C6-N7-C8 -73°; C10-C11-C12-C13 75°; C11-C12-C13-O14 -68°                                    2.42
5          C1-O2-C3-O4 2°; O2-C3-C5-C6 -140°; C5-C6-N7-C8 170°; C10-C11-C12-C13 -42°; C11-C12-C13-O14 72°                                    3.09

COC(=O)[C@@H]1[C@H](N(C)C)C[C@@]1(CCO)[N+](=O)[O-]

conformer  shape                                                                                                                                 relative energy (kcal/mol)
1          C1-O2-C3-O4 -3°; O2-C3-C5-C6 -103°; C5-C6-N7-C8 -161°; C10-C11-C12-C13 -165°; C11-C12-C13-O14 -79°; hydrogen bond O14-H···O17 2.08 Å  0.00
2          C1-O2-C3-O4 -3°; O2-C3-C5-C6 -104°; C5-C6-N7-C8 -161°; C10-C11-C12-C13 67°; C11-C12-C13-O14 -174°                                     1.31
3          C1-O2-C3-O4 -3°; O2-C3-C5-C6 -104°; C5-C6-N7-C8 -161°; C10-C11-C12-C13 65°; C11-C12-C13-O14 -177°                                     1.40
4          C1-O2-C3-O4 5°; O2-C3-C5-C6 72°; C5-C6-N7-C8 76°; C10-C11-C12-C13 71°; C11-C12-C13-O14 -63°                                           1.43
5          C1-O2-C3-O4 -5°; O2-C3-C5-C6 -98°; C5-C6-N7-C8 -159°; C10-C11-C12-C13 10°; C11-C12-C13-O14 -71°; hydrogen bond O14-H···O4 1.92 Å      1.44

COC(=O)[C@@H]1[C@H](N(C)C)C[C@]1(CCO)[N+](=O)[O-]

conformer  shape                                                                                                                             relative energy (kcal/mol)
1          C1-O2-C3-O4 0°; O2-C3-C5-C6 70°; C5-C6-N7-C8 -165°; C10-C11-C12-C13 169°; C11-C12-C13-O14 83°; hydrogen bond O14-H···O17 2.06 Å   0.00
2          C1-O2-C3-O4 1°; O2-C3-C5-C6 71°; C5-C6-N7-C8 -164°; C10-C11-C12-C13 -68°; C11-C12-C13-O14 -78°; hydrogen bond O14-H···O17 2.15 Å  0.04
3          C1-O2-C3-O4 1°; O2-C3-C5-C6 72°; C5-C6-N7-C8 -164°; C10-C11-C12-C13 -74°; C11-C12-C13-O14 171°                                    0.49
4          C1-O2-C3-O4 0°; O2-C3-C5-C6 69°; C5-C6-N7-C8 -165°; C10-C11-C12-C13 172°; C11-C12-C13-O14 -169°                                   0.82
5          C1-O2-C3-O4 -2°; O2-C3-C5-C6 -107°; C5-C6-N7-C8 -162°; C10-C11-C12-C13 172°; C11-C12-C13-O14 -170°                                1.07